Computed bond strengths (gas phase, 298.15 K, ±0.5 kcal/mol)

**FC1CN1**

bond: radicals formed | bond dissociation enthalpy (kcal/mol)
C-F: [F] + [CH]1CN1 | 120.5
C-H: F[C]1CN1 + [H] | 106.2
C-H: FC1[CH]N1 + [H] | 104.5
N-H: FC1C[N]1 + [H] | 98.0

**CC(=O)OCNC(=O)C(C)N**

N-H: CC(=O)OC[N]C(=O)C(C)N + [H] | 110.9
C-H: [CH2]C(N)C(=O)NCOC(C)=O + [H] | 101.9
C-N: [CH2]OC(C)=O + CC(N)C([NH])=O | 100.5
N-H: CC(=O)OCNC(=O)C(C)[NH] + [H] | 100.4
C-O: C[C]=O + CC(N)C(=O)NC[O] | 100.0
C-N: CC(=O)OC[NH] + CC(N)[C]=O | 99.3
C-H: [CH2]C(=O)OCNC(=O)C(C)N + [H] | 98.4
C-H: CC(=O)O[CH]NC(=O)C(C)N + [H] | 97.8
C-C: [CH3] + CC(N)C(=O)NCO[C]=O | 94.4
C-O: CC([O])=O + [CH2]NC(=O)C(C)N | 84.8
C-H: C[C](N)C(=O)NCOC(C)=O + [H] | 84.3
C-C: CC(=O)OCN[C]=O + C[CH]N | 82.7
C-N: C[CH]C(=O)NCOC(C)=O + [NH2] | 81.2
C-C: CC(=O)OCNC(=O)[CH]N + [CH3] | 76.2